Molecules in contact (calculated, isolated molecules, best geometry found, against the relaxed molecules far apart, ±0.1 kcal/mol)

| pair | interaction energy (kcal/mol) | closest contact |
| --- | --- | --- |
| C[N+](C)(C)C with c1ccsc1 | -9.2 | H···C 2.68 Å |
| C=NCC#CC with c1ccoc1 | -4.2 | N···H 2.59 Å |
| CC(N)=O with CC(N)=O | -15.2 | O···H 1.83 Å |
| NC1=NNCC1 with CO | -9.9 | N···H 1.92 Å |
| CN1C=CCC1 with CBr | -4.2 | N···H 2.46 Å |
| CN(C)C with OC=O | -14.0 | N···H 1.66 Å |